Calculated electron affinities of radicals (gas phase, 298.15 K, from a machine-learned potential, ±2 kJ/mol)

radical: anion | electron affinity (kJ/mol)
- CC(C)[C](O)C(=O)OCBr: CC(C)[C-](O)C(=O)OCBr | 167
- CC(C)C([O])C(=O)OCBr: CC(C)C([O-])C(=O)OCBr | 257
- CC(C)[C](O)C(=O)OCC(=O)O: CC(C)[C-](O)C(=O)OCC(=O)O | 217
- CC(C)C([O])C(=O)OCC(=O)O: CC(C)C([O-])C(=O)OCC(=O)O | 279
- CC(C)C(O)C(=O)O[CH]C(=O)O: CC(C)C(O)C(=O)O[CH-]C(=O)O | 206
- CC(C)C(O)C(=O)OCC([O])=O: CC(C)C(O)C(=O)OCC(=O)[O-] | 397
- CC(C)[C](O)C(=O)OCC(C)(C)C: CC(C)[C-](O)C(=O)OCC(C)(C)C | 117
- CC(C)C([O])C(=O)OCC(C)(C)C: CC(C)C([O-])C(=O)OCC(C)(C)C | 247